# Computed tautomeric equilibria (gas phase, 298.15 K, from a machine-learned potential, ±2 kJ/mol)

| tautomer A | tautomer B | ΔH (A to B) (kJ/mol) | ΔG (A to B) (kJ/mol) |
| --- | --- | --- | --- |
| C#Cc1cc(OC(=C)O)cc(SC)c1 | C#Cc1cc(OC(C)=O)cc(SC)c1 | -102 | -104 |
| CN(C=O)C=[N+]([O-])O | CN(C=O)C[N+](=O)[O-] | -60 | -60 |
| COCC(C=CO)S(C)=O | COCC(CC=O)S(C)=O | -15 | -18 |
| OCOC(O)C=S | O=C(CS)OCO | -115 | -115 |
| OCOC(O)=CS | O=C(CS)OCO | -90 | -92 |
| N=C(O)COc1cccc(F)c1 | NC(=O)COc1cccc(F)c1 | -51 | -51 |
| NC(O)=COc1cccc(F)c1 | NC(=O)COc1cccc(F)c1 | -99 | -98 |
| CC(C)(C)NC(C(=O)O)=C(N)O | CC(C)(C)NC(C(N)=O)C(=O)O | -40 | -43 |
| CC(C)(C)NC(C(N)=O)=C(O)O | CC(C)(C)NC(C(N)=O)C(=O)O | -50 | -52 |
| CC(C)(C)NC(C(=N)O)C(=O)O | CC(C)(C)NC(C(N)=O)C(=O)O | -53 | -55 |
| CC(C)(C)NC(C(=N)O)=C(O)O | CC(C)(C)NC(C(N)=O)C(=O)O | -108 | -112 |
| CC(=O)N=c1cc(C(N)=O)cc[nH]1 | CC(=O)Nc1cc(C(N)=O)ccn1 | -37 | -40 |
| CC(O)=Nc1cc(C(=N)O)ccn1 | CC(=O)Nc1cc(C(N)=O)ccn1 | -77 | -82 |
| C=C(O)Nc1cc(C(N)=O)ccn1 | CC(=O)Nc1cc(C(N)=O)ccn1 | -93 | -98 |
| CC(=O)Nc1cc(C(=N)O)ccn1 | CC(=O)Nc1cc(C(N)=O)ccn1 | -50 | -51 |
| CC(=O)N=CCCCN | CC(=O)NC=CCCN | -40 | -39 |
| C=C(O)NC=CCCN | CC(=O)NC=CCCN | -113 | -110 |
| CC(O)=NC=CCCN | CC(=O)NC=CCCN | -59 | -57 |
| C=C(O)N=CCCCN | CC(=O)NC=CCCN | -103 | -109 |